Computed reaction enthalpies from bond strengths (gas phase, 298.15 K, bond dissociation enthalpies in kJ/mol, from a machine-learned potential, ±2 kJ/mol):

C#CCOc1cccc(N(C)C)c1 + methane (C) -> C#CCOc1cccc(C)c1 + dimethylamine (CNC): ΔH 9 kJ/mol
  broken: C-N in C#CCOc1cccc(N(C)C)c1 395, C-H in methane (C) 438
  formed: C-C in C#CCOc1cccc(C)c1 431, N-H in dimethylamine (CNC) 393

COc1ccc(C(O)(CC#N)OC)cc1 + hydrogen chloride (Cl) -> COc1ccc(C(O)(CC#N)OC)cc1Cl + hydrogen ([H][H]): ΔH 75 kJ/mol
  broken: C-H in COc1ccc(C(O)(CC#N)OC)cc1 478, Cl-H in hydrogen chloride (Cl) 431
  formed: C-Cl in COc1ccc(C(O)(CC#N)OC)cc1Cl 399, H-H in hydrogen ([H][H]) 435

N#Cc1nccc(C(=O)O)n1 + hydrogen peroxide (OO) -> N#CO + O=C(O)c1ccnc(O)n1: ΔH -262 kJ/mol
  broken: C-C in N#Cc1nccc(C(=O)O)n1 519, O-O in hydrogen peroxide (OO) 210
  formed: C-O in N#CO 492, C-O in O=C(O)c1ccnc(O)n1 499